Reaction enthalpies from bond strengths (computed, isolated molecules, 298.15 K, bond dissociation enthalpies in kcal/mol, ±0.5 kcal/mol)

FC(F)(F)c1cocc1Cl + hydrogen chloride (Cl) → Clc1cocc1Cl + fluoroform (FC(F)F): ΔH 12.1 kcal/mol
  broken: C-C in FC(F)(F)c1cocc1Cl 116.9, Cl-H in hydrogen chloride (Cl) 103.0
  formed: C-Cl in Clc1cocc1Cl 101.2, C-H in fluoroform (FC(F)F) 106.6